A distorted molecule: computed positions (pm) and forces (nN, ±0.014); atoms in the order of the SMILES, hydrogens last

## C=C[C@H](F)OC/C=C\OC

Energy above the relaxed shape: 569 zJ

| atom | x (pm) | y (pm) | z (pm) | Fx (nN) | Fy (nN) | Fz (nN) |
| --- | --- | --- | --- | --- | --- | --- |
| C1 | -173.1 | 80.1 | 323.1 | 15.760 | -0.323 | 10.324 |
| C2 | -40.5 | 81.0 | 278.7 | -1.920 | 1.091 | 1.336 |
| C3 | -9.5 | 85.1 | 134.7 | 3.492 | 0.851 | -0.763 |
| F4 | 92.2 | 195.5 | 109.1 | -1.706 | -2.135 | 1.039 |
| O5 | -118.8 | 116.4 | 66.8 | 0.073 | -0.945 | -4.432 |
| C6 | -94.0 | 90.7 | -82.5 | -2.410 | 4.273 | 1.032 |
| C7 | -102.0 | -47.6 | -117.5 | 10.195 | -5.166 | -3.735 |
| C8 | 12.1 | -125.9 | -168.1 | -6.471 | 17.068 | 6.809 |
| O9 | 122.0 | -46.3 | -168.0 | 5.611 | -5.882 | -3.261 |
| C10 | 236.4 | -136.0 | -229.6 | -11.538 | -1.651 | 0.248 |
| H11 | -247.0 | 69.1 | 264.7 | -8.683 | -0.978 | -6.181 |
| H12 | -166.4 | 66.3 | 439.6 | -2.024 | 0.819 | -3.833 |
| H13 | 52.7 | 91.8 | 341.1 | -2.430 | -0.524 | -0.444 |
| H14 | 48.3 | -3.8 | 95.2 | -1.117 | 1.301 | 0.712 |
| H15 | -0.7 | 138.0 | -115.4 | -0.435 | -0.158 | 0.834 |
| H16 | -180.1 | 148.5 | -126.2 | 1.363 | -0.902 | 0.528 |
| H17 | -184.1 | -101.6 | -111.1 | -6.456 | -3.209 | 0.718 |
| H18 | 13.1 | -219.1 | -193.2 | 0.157 | -8.645 | -2.491 |
| H19 | 318.6 | -88.2 | -235.0 | 9.135 | 5.282 | 1.022 |
| H20 | 212.5 | -162.7 | -328.9 | -1.389 | 1.149 | -2.723 |
| H21 | 232.6 | -235.6 | -196.0 | 0.793 | -1.314 | 3.264 |